Computed geometry (gas phase, Å, at the energy minimum)

27
C10H14O3
H 0.417 1.258 0.911
C 0.500 -0.800 0.607
H -1.022 3.511 -4.640
H 1.289 -3.763 3.966
C -0.209 2.259 -3.113
H -1.359 -2.160 3.869
C 0.252 -1.101 2.040
O 0.924 -0.267 -2.042
C 0.772 0.877 -1.232
H 1.042 -2.000 4.417
H 1.681 1.490 -1.276
O 0.042 -0.223 2.860
H 1.140 0.066 -2.919
O 0.723 1.902 -3.806
C 0.265 -2.532 2.430
H -1.164 -3.925 3.406
H -1.242 4.124 -2.982
H 0.486 -3.246 1.652
H 0.639 -1.617 -0.087
C -0.718 -2.948 3.506
C -0.397 1.735 -1.707
H -1.316 1.143 -1.683
C -1.238 3.235 -3.613
C 0.726 -2.852 3.835
C 0.554 0.464 0.184
H -0.555 2.583 -1.036
H -2.231 2.790 -3.546
SMILES: CC(=O)C[C@H](O)/C=C/C(=O)C1CC1

27
C10H14O3
C -1.536 2.674 0.050
C -1.355 -0.926 1.159
C 0.467 -1.961 -0.190
H -1.889 4.119 -1.601
H -0.163 -2.815 -0.455
H 1.850 -3.233 -2.199
H -0.455 3.000 -1.843
O 2.538 -2.607 0.808
H 0.734 -0.605 1.437
O 0.222 1.116 -0.177
O 0.102 -2.443 2.160
H 1.024 -2.724 2.190
C -1.798 0.260 0.718
H -2.854 0.484 0.797
H -2.070 -1.629 1.571
H 0.329 -1.197 -0.954
C -0.932 1.324 0.168
C 1.905 -2.425 -0.214
H -2.544 2.793 0.417
H 3.479 -3.138 -1.470
C -1.129 3.494 -1.160
H 0.432 3.598 0.384
C -0.596 3.854 0.178
H -0.984 4.730 0.672
H 2.650 -1.677 -2.054
C 0.056 -1.422 1.177
C 2.517 -2.645 -1.569
SMILES: CC(=O)C[C@H](O)/C=C\C(=O)C1CC1

23
C8H13NO
C -2.422 0.974 -0.990
C 2.269 -0.692 -0.633
H -2.302 1.844 -0.362
N 4.381 0.493 -0.668
H 4.680 -0.244 -1.290
H 5.056 0.577 0.078
C 3.073 0.273 -0.174
H 0.929 -0.041 1.562
C -3.326 -0.115 -0.480
H -1.448 -0.979 -1.239
C -1.051 -0.308 0.777
H -2.609 -0.741 2.134
H -3.818 0.056 0.466
H 2.611 -1.417 -1.360
H -0.934 -0.484 2.872
H -3.908 -0.670 -1.199
O 0.959 -0.898 -0.318
C 0.401 0.021 0.606
C -1.561 -0.522 1.991
H -2.388 1.161 -2.052
H 2.740 1.000 0.551
H 0.513 1.037 0.208
C -1.844 -0.323 -0.477
SMILES: C=C(CO/C=C/N)C1CC1

19
C6H9FO2S
H -0.340 2.630 2.293
H -0.050 -2.777 -0.582
H -1.151 0.246 1.752
H 1.971 0.471 -1.562
H -2.076 2.342 2.583
H -2.109 0.933 0.463
S 2.038 -1.577 -0.383
H 1.188 -0.830 -2.524
O 0.960 1.754 0.284
F -1.610 3.412 0.952
C -1.293 2.385 1.829
O -1.065 -0.563 -1.256
C -1.213 1.092 1.060
C 1.306 -0.387 -1.539
H 1.149 -3.327 -1.777
C 1.001 -3.002 -0.750
H 1.313 -3.794 -0.073
C -0.021 -0.033 -0.943
C 0.002 1.025 0.173
SMILES: CSCC(=O)C(=O)CCF

24
C9H12N2O
C 0.081 -0.938 -2.253
C -2.053 1.167 -0.439
C 0.186 1.182 1.726
H -0.221 2.119 3.585
H 0.761 -2.998 -2.094
H -0.604 0.380 3.576
H 1.694 0.370 -0.174
H -0.344 2.102 -1.148
N -2.929 1.113 0.313
C 1.221 -1.759 -0.337
C 1.083 -1.987 -1.850
H 2.032 -1.820 -2.365
H -0.408 -0.921 -3.218
H -1.345 1.327 -2.390
H 2.210 -1.988 0.053
C -0.616 1.300 2.994
C 0.828 -0.293 -0.120
H 0.498 -2.391 0.184
C -0.075 -0.013 -1.305
H -0.390 -0.764 1.545
O 0.738 2.136 1.201
N 0.236 -0.067 1.181
H -1.647 1.526 2.722
C -0.934 1.216 -1.387
SMILES: CC(=O)N[C@H]1CCC=C1CC#N

46
C12H25N3O3S3
H -1.225 1.850 2.959
H -5.576 1.322 0.194
H -4.457 2.388 -0.669
C 1.334 0.780 2.732
S 0.081 0.640 -2.575
H 4.471 -1.432 -1.190
C -4.752 2.018 0.315
H -0.446 -0.312 1.212
H -1.725 0.518 -0.585
H 2.300 1.241 2.931
O -1.269 0.537 -3.027
C -0.543 0.774 1.195
C 1.610 -3.306 -0.577
H 0.688 0.943 3.601
N 0.063 1.403 -1.154
C 3.836 -2.068 -0.579
H -0.327 -4.248 -0.809
C 0.313 -3.543 -1.337
C -2.612 2.137 1.313
H -2.363 2.874 -0.754
H -5.081 2.864 0.927
O 1.098 1.245 -3.367
H 0.520 -3.959 -2.325
S -0.699 -2.050 -1.552
H 2.153 -4.253 -0.507
H 1.567 -0.637 -0.492
H -2.227 0.451 2.592
H 0.719 2.323 1.576
C -1.779 2.534 0.098
C -1.016 1.245 -0.194
H 0.978 1.585 -0.760
H 3.437 -0.109 0.707
O -3.710 1.313 0.954
S 3.738 -1.356 1.088
C -1.661 1.266 2.147
N 1.831 -0.974 -1.415
H 4.334 -3.029 -0.449
H 2.715 -2.622 -2.281
H 1.487 -0.292 2.619
H 0.930 -1.433 -3.221
H -2.982 3.003 1.871
N 0.787 1.314 1.488
H 1.393 -2.970 0.439
C 0.657 -1.040 -2.239
C 2.493 -2.270 -1.267
H -1.083 3.333 0.366
SMILES: CN[C@H]1C[C@H](OC)C[C@H]1NS(=O)(=O)[C@H]1N[C@@H](CS)CCS1